**Calculated electron affinities of radicals (isolated molecules, 298.15 K, ±2 kJ/mol)**

radical,anion,electron affinity (kJ/mol)
[CH2]C(=O)CCC(=O)OOC(C)=O,[CH2-]C(=O)CCC(=O)OOC(C)=O,221
CC(=O)[CH]CC(=O)OOC(C)=O,CC(=O)[CH-]CC(=O)OOC(C)=O,237
[CH2]C(=O)CC=C=COc1ccccc1,[CH2-]C(=O)CC=C=COc1ccccc1,210
CC(=O)[CH]C=C=COc1ccccc1,CC(=O)[CH-]C=C=COc1ccccc1,223
CC(C)(C)N1CCOC(C([NH])=O)C1,CC(C)(C)N1CCOC(C([NH-])=O)C1,280
[O]C(=O)C1CCCC1Br,O=C([O-])C1CCCC1Br,368
C=NCB([O])O,C=NCB([O-])O,301
[C]#CCC(=O)C1CO1,[C-]#CCC(=O)C1CO1,329
C#C[CH]C(=O)C1CO1,C#C[CH-]C(=O)C1CO1,223
C#CCC(=O)[C]1CO1,C#CCC(=O)[C-]1CO1,163
[CH2]C(=O)N1CCC(OC)CC1,[CH2-]C(=O)N1CCC(OC)CC1,160
CC(C)[CH]S(=O)(=O)NCC(N)=O,CC(C)[CH-]S(=O)(=O)NCC(N)=O,236
CC(C)CS(=O)(=O)[N]CC(N)=O,CC(C)CS(=O)(=O)[N-]CC(N)=O,332
CC(C)CS(=O)(=O)N[CH]C(N)=O,CC(C)CS(=O)(=O)N[CH-]C(N)=O,217
CC(C)CS(=O)(=O)NCC([NH])=O,CC(C)CS(=O)(=O)NCC([NH-])=O,367
[O]C(=O)[SiH2]OCBr,O=C([O-])[SiH2]OCBr,321
[CH2]C(=O)OC1CCCC1S,[CH2-]C(=O)OC1CCCC1S,200
CC(=O)OC1CCCC1[S],CC(=O)OC1CCCC1[S-],232
COC(=O)[CH]NCC#N,COC(=O)[CH-]NCC#N,160
COC(=O)C[N]CC#N,COC(=O)C[N-]CC#N,180
COC(=O)CN[CH]C#N,COC(=O)CN[CH-]C#N,116